**Calculated bond dissociation enthalpies (isolated molecules, 298.15 K, from a machine-learned potential, ±2 kJ/mol)**

O=C(O)C1CC(=O)N(Br)C1:

bond: radicals formed; bond dissociation enthalpy (kJ/mol)
O-H: [O]C(=O)C1CC(=O)N(Br)C1 + [H]; 462
C-O: O=[C]C1CC(=O)N(Br)C1 + [OH]; 461
C-H: O=C(O)C1[CH]C(=O)N(Br)C1 + [H]; 402
C-H: O=C(O)C1[CH]N(Br)C(=O)C1 + [H]; 394
C-H: O=C(O)[C]1CC(=O)N(Br)C1 + [H]; 381
C-C: O=[C]O + O=C1C[CH]CN1Br; 376
Br-N: O=C1CC(C(=O)O)C[N]1 + [Br]; 226

O=C(O)C1CC(=O)N(C2CC2)C1:

C-H: O=C(O)C1CC(=O)N(C2[CH]C2)C1 + [H]; 459
O-H: [O]C(=O)C1CC(=O)N(C2CC2)C1 + [H]; 459
C-O: O=[C]C1CC(=O)N(C2CC2)C1 + [OH]; 459
C-N: O=C1CC(C(=O)O)C[N]1 + [CH]1CC1; 432
C-H: O=C(O)C1CC(=O)N([C]2CC2)C1 + [H]; 425
C-H: O=C(O)C1[CH]C(=O)N(C2CC2)C1 + [H]; 401
C-H: O=C(O)C1[CH]N(C2CC2)C(=O)C1 + [H]; 387
C-H: O=C(O)[C]1CC(=O)N(C2CC2)C1 + [H]; 378
C-C: O=[C]O + O=C1C[CH]CN1C1CC1; 377

O=C(O)C1CC(=O)N(CO)C1:

O-H: [O]C(=O)C1CC(=O)N(CO)C1 + [H]; 459
C-O: O=[C]C1CC(=O)N(CO)C1 + [OH]; 459
O-H: [O]CN1CC(C(=O)O)CC1=O + [H]; 447
C-N: O=C1CC(C(=O)O)C[N]1 + [CH2]O; 402
C-H: O=C(O)C1[CH]C(=O)N(CO)C1 + [H]; 401
C-H: O=C(O)C1[CH]N(CO)C(=O)C1 + [H]; 390
C-H: O=C(O)C1CC(=O)N([CH]O)C1 + [H]; 383
C-O: [CH2]N1CC(C(=O)O)CC1=O + [OH]; 382
C-H: O=C(O)[C]1CC(=O)N(CO)C1 + [H]; 378
C-C: O=[C]O + O=C1C[CH]CN1CO; 375

O=C(O)C1CC(=O)N([N+](=O)[O-])C1:

O-H: [O]C(=O)C1CC(=O)N([N+](=O)[O-])C1 + [H]; 465
C-O: O=[C]C1CC(=O)N([N+](=O)[O-])C1 + [OH]; 462
C-H: O=C(O)C1[CH]C(=O)N([N+](=O)[O-])C1 + [H]; 400
C-H: O=C(O)C1[CH]N([N+](=O)[O-])C(=O)C1 + [H]; 400
C-H: O=C(O)[C]1CC(=O)N([N+](=O)[O-])C1 + [H]; 382
C-C: O=[C]O + O=C1C[CH]CN1[N+](=O)[O-]; 374
N-N: O=C1CC(C(=O)O)C[N]1 + O=[N+][O-]; 191

O=C(O)C1CC(=O)N(c2ccccc2)C1:

C-H: O=C(O)C1CC(=O)N(c2cc[c]cc2)C1 + [H]; 475
C-H: O=C(O)C1CC(=O)N(c2c[c]ccc2)C1 + [H]; 472
C-H: O=C(O)C1CC(=O)N(c2[c]cccc2)C1 + [H]; 470
O-H: [O]C(=O)C1CC(=O)N(c2ccccc2)C1 + [H]; 461
C-O: O=[C]C1CC(=O)N(c2ccccc2)C1 + [OH]; 461
C-N: O=C1CC(C(=O)O)C[N]1 + [c]1ccccc1; 455
C-H: O=C(O)C1[CH]C(=O)N(c2ccccc2)C1 + [H]; 398
C-H: O=C(O)C1[CH]N(c2ccccc2)C(=O)C1 + [H]; 392
C-H: O=C(O)[C]1CC(=O)N(c2ccccc2)C1 + [H]; 378
C-C: O=[C]O + O=C1C[CH]CN1c1ccccc1; 375

O=C(O)N1CC(Br)CC1=O:

O-H: [O]C(=O)N1CC(Br)CC1=O + [H]; 483
C-O: O=[C]N1CC(Br)CC1=O + [OH]; 477
C-N: O=[C]O + O=C1CC(Br)C[N]1; 445
C-H: O=C(O)N1C[C](Br)CC1=O + [H]; 407
C-H: O=C(O)N1CC(Br)[CH]C1=O + [H]; 392
C-H: O=C(O)N1[CH]C(Br)CC1=O + [H]; 387
C-Br: O=C(O)N1C[CH]CC1=O + [Br]; 281

O=C(O)N1CC(C(F)(F)F)CC1=O:

C-F: O=C(O)N1CC([C](F)F)CC1=O + [F]; 532
O-H: [O]C(=O)N1CC(C(F)(F)F)CC1=O + [H]; 483
C-O: O=[C]N1CC(C(F)(F)F)CC1=O + [OH]; 476
C-N: O=[C]O + O=C1CC(C(F)(F)F)C[N]1; 443
C-H: O=C(O)N1C[C](C(F)(F)F)CC1=O + [H]; 416
C-C: O=C(O)N1C[CH]CC1=O + F[C](F)F; 403
C-H: O=C(O)N1CC(C(F)(F)F)[CH]C1=O + [H]; 401
C-H: O=C(O)N1[CH]C(C(F)(F)F)CC1=O + [H]; 401

O=C(O)N1CC(C2CC2)CC1=O:

O-H: [O]C(=O)N1CC(C2CC2)CC1=O + [H]; 482
C-O: O=[C]N1CC(C2CC2)CC1=O + [OH]; 477
C-H: O=C(O)N1CC(C2[CH]C2)CC1=O + [H]; 457
C-N: O=[C]O + O=C1CC(C2CC2)C[N]1; 449
C-H: O=C(O)N1CC([C]2CC2)CC1=O + [H]; 448
C-C: O=C(O)N1C[CH]CC1=O + [CH]1CC1; 408
C-H: O=C(O)N1[CH]C(C2CC2)CC1=O + [H]; 402
C-H: O=C(O)N1C[C](C2CC2)CC1=O + [H]; 397
C-H: O=C(O)N1CC(C2CC2)[CH]C1=O + [H]; 396